# Calculated electron affinities of radicals (isolated molecules, 298.15 K, ±0.6 kcal/mol)

radical	anion	electron affinity (kcal/mol)
COC(=O)[C](C)CCC1CC1	COC(=O)[C-](C)CCC1CC1	32.4
CSc1cccc(C[CH]S(C)(=O)=O)c1	CSc1cccc(C[CH-]S(C)(=O)=O)c1	50.6
[CH2]S(=O)(=O)CCc1cccc(SC)c1	[CH2-]S(=O)(=O)CCc1cccc(SC)c1	54.2
CS(=O)(=O)c1cn[nH]c1CSc1cc([NH])ccc1Cl	CS(=O)(=O)c1cn[nH]c1CSc1cc([NH-])ccc1Cl	59.1
N=CC=C[S]	N=CC=C[S-]	61.1
[CH2]S(=O)(=O)c1cn[nH]c1CSc1cc(N)ccc1Cl	[CH2-]S(=O)(=O)c1cn[nH]c1CSc1cc(N)ccc1Cl	66.1
CC(C)(C)c1cc(S)nc(C([NH])=O)n1	CC(C)(C)c1cc(S)nc(C([NH-])=O)n1	69.7
CC(C)(C)c1cc([S])nc(C(N)=O)n1	CC(C)(C)c1cc([S-])nc(C(N)=O)n1	78.1
CS(=O)(=O)C1=C(CSc2cc(N)ccc2Cl)[N]N=C1	CS(=O)(=O)c1cn[n-]c1CSc1cc(N)ccc1Cl	93.7